# Calculated proton affinities (gas phase, 298.15 K, ±0.5 kcal/mol)

## N#Cc1ccc(C=CC(=O)O)cc1

ion formed,atom,proton affinity (kcal/mol)
N#Cc1ccc(C=CC(O)=[OH+])cc1,O,195.9
[NH+]#Cc1ccc(C=CC(=O)O)cc1,N,193.5

## CCc1cnc(Cl)nc1

ion formed,atom,proton affinity (kcal/mol)
CCc1cnc(Cl)[nH+]c1,N,212.2

## C#Cc1cc(N)[nH]n1

ion formed,atom,proton affinity (kcal/mol)
C#Cc1cc(N)[nH][nH+]1,N,222.0
C#Cc1cc([NH3+])[nH]n1,N,195.0